Conformers (calculated, gas phase, atoms numbered as in the SMILES, hydrogens last, from a machine-learned potential, ±0.4 kJ/mol)

**CC(=O)CC[C@@H](N)B(O)O**

conformer,shape,energy above the lowest (kJ/mol)
1,C1-C2-C4-C5 81°; C2-C4-C5-C6 59°; C4-C5-C6-N7 148°; C5-C6-N7-H19 76°; C5-C6-B8-O9 91°; hydrogen bond O9-H···O3 2.04 Å,0.0
2,C1-C2-C4-C5 172°; C2-C4-C5-C6 -72°; C4-C5-C6-N7 162°; C5-C6-N7-H19 169°; C5-C6-B8-O9 29°,11.7
3,C1-C2-C4-C5 -88°; C2-C4-C5-C6 177°; C4-C5-C6-N7 166°; C5-C6-N7-H19 -66°; C5-C6-B8-O9 10°,15.9
4,C1-C2-C4-C5 86°; C2-C4-C5-C6 -178°; C4-C5-C6-N7 177°; C5-C6-N7-H19 -172°; C5-C6-B8-O9 -63°,20.0

**CO[C@@H](C=O)/C=C/N(C)C**

conformer,shape,energy above the lowest (kJ/mol)
1,C1-O2-C3-C4 172°; O2-C3-C4-O5 -144°; O2-C3-C6-C7 123°; C6-C7-N8-C9 -150°,0.0
2,C1-O2-C3-C4 72°; O2-C3-C4-O5 -145°; O2-C3-C6-C7 -6°; C6-C7-N8-C9 10°,1.4
3,C1-O2-C3-C4 164°; O2-C3-C4-O5 -146°; O2-C3-C6-C7 -23°; C6-C7-N8-C9 -147°,1.5
4,C1-O2-C3-C4 69°; O2-C3-C4-O5 -132°; O2-C3-C6-C7 131°; C6-C7-N8-C9 8°,2.1
5,C1-O2-C3-C4 69°; O2-C3-C4-O5 -130°; O2-C3-C6-C7 126°; C6-C7-N8-C9 -149°,2.6

**CO[C@@H](C=O)/C=C\N(C)C**

conformer,shape,energy above the lowest (kJ/mol)
1,C1-O2-C3-C4 71°; O2-C3-C4-O5 -140°; O2-C3-C6-C7 156°; C6-C7-N8-C9 -12°,0.0
2,C1-O2-C3-C4 169°; O2-C3-C4-O5 -150°; O2-C3-C6-C7 131°; C6-C7-N8-C9 70°,1.8
3,C1-O2-C3-C4 -73°; O2-C3-C4-O5 146°; O2-C3-C6-C7 66°; C6-C7-N8-C9 159°,2.9
4,C1-O2-C3-C4 74°; O2-C3-C4-O5 -9°; O2-C3-C6-C7 -95°; C6-C7-N8-C9 -160°,4.6
5,C1-O2-C3-C4 71°; O2-C3-C4-O5 -126°; O2-C3-C6-C7 153°; C6-C7-N8-C9 169°,6.0

**CC(C)(C)/C=C/C=C/C=C/C(F)F**

conformer,shape,energy above the lowest (kJ/mol)
1,C1-C2-C5-C6 121°; C5-C6-C7-C8 180°; C7-C8-C9-C10 180°; C9-C10-C11-F12 121°,0.0
2,C1-C2-C5-C6 121°; C5-C6-C7-C8 -179°; C7-C8-C9-C10 26°; C9-C10-C11-F12 119°,12.6
3,C1-C2-C5-C6 122°; C5-C6-C7-C8 -30°; C7-C8-C9-C10 180°; C9-C10-C11-F12 -126°,16.2
4,C1-C2-C5-C6 121°; C5-C6-C7-C8 -33°; C7-C8-C9-C10 -30°; C9-C10-C11-F12 124°,25.5
5,C1-C2-C5-C6 121°; C5-C6-C7-C8 -30°; C7-C8-C9-C10 28°; C9-C10-C11-F12 120°,27.1

**CC(C)(C)/C=C/C=C\C=C/C(F)F**

conformer,shape,energy above the lowest (kJ/mol)
1,C1-C2-C5-C6 0°; C5-C6-C7-C8 180°; C7-C8-C9-C10 180°; C9-C10-C11-F12 -121°,0.0
2,C1-C2-C5-C6 121°; C5-C6-C7-C8 176°; C7-C8-C9-C10 -55°; C9-C10-C11-F12 -125°,4.6
3,C1-C2-C5-C6 0°; C5-C6-C7-C8 43°; C7-C8-C9-C10 -170°; C9-C10-C11-F12 131°,12.0

**N[C@@H]1CCSC[C@@H]1F**

conformer,shape,energy above the lowest (kJ/mol)
1,H9-N1-C2-C3 -63°; N1 on C2 axial; F8 on C7 equatorial,0.0
2,H9-N1-C2-C3 -179°; N1 on C2 axial; F8 on C7 equatorial,4.1
3,H9-N1-C2-C3 -53°; N1 on C2 equatorial; F8 on C7 axial,7.2
4,H9-N1-C2-C3 41°; N1 on C2 axial; F8 on C7 equatorial,16.2
5,H9-N1-C2-C3 -60°; N1 on C2 equatorial; F8 on C7 axial,17.8

18
N[C@@H]1CCSC[C@@H]1F conformer 1, 0.0 kJ/mol
N 1.6963 -0.1508 0.3710
C 0.4436 -0.8735 0.1683
C -0.0516 -0.6635 -1.2616
C -0.3639 0.7921 -1.5757
S -1.6777 1.4414 -0.5181
C -0.8897 1.0963 1.0692
C -0.5760 -0.3775 1.1797
F -0.0500 -0.6193 2.4564
H 2.4130 -0.5259 -0.2361
H 2.0146 -0.2848 1.3221
H 0.5486 -1.9519 0.3390
H 0.7180 -1.0273 -1.9484
H -0.9445 -1.2696 -1.4240
H -0.7299 0.8959 -2.5959
H 0.5234 1.4119 -1.4609
H 0.0182 1.6860 1.1754
H -1.5995 1.3825 1.8428
H -1.4928 -0.9621 1.0970

18
N[C@@H]1CCSC[C@@H]1F conformer 2, 4.1 kJ/mol
N -1.5447 1.0249 -0.1495
C -0.7856 0.1101 0.6936
C 0.5208 0.7588 1.1429
C 1.5061 0.9688 0.0015
S 1.9974 -0.5893 -0.7736
C 0.3461 -1.1955 -1.1800
C -0.5205 -1.2516 0.0570
F -1.7562 -1.7984 -0.3058
H -2.4123 0.5868 -0.4303
H -1.0440 1.2442 -1.0003
H -1.3955 -0.0749 1.5796
H 0.2794 1.7198 1.5990
H 0.9932 0.1311 1.8999
H 2.4293 1.4131 0.3700
H 1.1054 1.6420 -0.7576
H -0.1147 -0.5685 -1.9436
H 0.4704 -2.1947 -1.5925
H -0.0747 -1.9268 0.7895

18
N[C@@H]1CCSC[C@@H]1F conformer 3, 7.2 kJ/mol
N -0.0313 1.2781 -1.8622
C -0.0262 0.2149 -0.8659
C -1.2567 0.1900 0.0405
C -1.2387 -0.9807 1.0129
S 0.1390 -0.8668 2.1726
C 1.4616 -0.7662 0.9509
C 1.2660 0.3283 -0.0774
F 1.2846 1.5680 0.5601
H -0.8908 1.2542 -2.3953
H -0.0005 2.1751 -1.3932
H 0.0284 -0.7387 -1.4016
H -1.3127 1.1276 0.5958
H -2.1458 0.1228 -0.5922
H -2.1403 -0.9996 1.6227
H -1.1801 -1.9299 0.4753
H 2.3814 -0.5859 1.5043
H 1.5597 -1.7212 0.4311
H 2.1026 0.3300 -0.7783

18
N[C@@H]1CCSC[C@@H]1F conformer 4, 16.2 kJ/mol
N 1.8010 0.3179 -0.0537
C 0.7157 -0.5364 -0.5231
C -0.3667 0.1898 -1.3338
C -1.0942 1.2519 -0.5205
S -1.9419 0.5638 0.9211
C -0.5499 -0.3232 1.6581
C 0.0704 -1.2636 0.6491
F 1.0258 -2.0372 1.2920
H 1.4605 1.2103 0.2765
H 2.4474 0.5097 -0.8054
H 1.1678 -1.3044 -1.1519
H 0.1042 0.6575 -2.2018
H -1.0966 -0.5342 -1.7021
H -1.8739 1.7244 -1.1157
H -0.4149 2.0432 -0.1987
H 0.1984 0.3661 2.0478
H -0.9587 -0.8912 2.4914
H -0.6946 -1.9445 0.2708